Computed reaction thermochemistry (gas phase, 298.15 K, ±0.03 eV):

reaction: type; ΔH (eV)
- CP(C)C1CCNC2(CCO)CCCC12 -> C=CC12CCCC1C(P(C)C)CCN2 + water (O): loss of water; 0.380
- CP(C)C1CCNC2(CCO)CCCC12 + chlorine (ClCl) -> CP(C)C1CCNC2(CCO)CCC(Cl)C12 + hydrogen chloride (Cl): chlorination of a saturated carbon; -1.312
- CP(C)C1CCNC2(CCO)CCCC12 + methane (C) -> ethanol (CCO) + CP(C)C1CCNC2(C)CCCC12: exchange of groups with methane; 0.167
- CP(C)C1CCNC2(CCO)CCCC12 -> CP(C)C1CCNC2(CC=O)CCCC12 + hydrogen ([H][H]): loss of hydrogen from the alcohol; 0.813
- CP(C)C1CCNCO1 + chlorine (ClCl) -> CP(C)C1(Cl)CCNCO1 + hydrogen chloride (Cl): chlorination of a saturated carbon; -1.475
- CP(C)C1CCNCO1 + chlorine (ClCl) -> CP(C)C1OCNCC1Cl + hydrogen chloride (Cl): chlorination of a saturated carbon; -1.305
- CP(C)C1CCNS1 + chlorine (ClCl) -> CP(C)C1CC(Cl)NS1 + hydrogen chloride (Cl): chlorination of a saturated carbon; -1.304
- CP(C)C1CCNS1 + chlorine (ClCl) -> CP(C)C1(Cl)CCNS1 + hydrogen chloride (Cl): chlorination of a saturated carbon; -1.297
- CP(C)C1CCOC1 + chlorine (ClCl) -> CP(C)C1(Cl)CCOC1 + hydrogen chloride (Cl): chlorination of a saturated carbon; -1.367
- CP(C)C1CCOC1 + chlorine (ClCl) -> CP(C)C1COC(Cl)C1 + hydrogen chloride (Cl): chlorination of a saturated carbon; -1.548
- CP(C)C1CCOCC1 + chlorine (ClCl) -> CP(CCl)C1CCOCC1 + hydrogen chloride (Cl): chlorination of a saturated carbon; -1.199
- CP(C)C1CCOCC1 + chlorine (ClCl) -> CP(C)C1CCOCC1Cl + hydrogen chloride (Cl): chlorination of a saturated carbon; -1.302
- CP(C)C1CCc2cc[nH]c21 + chlorine (ClCl) -> CP(C)C1CCc2c(Cl)c[nH]c21 + hydrogen chloride (Cl): chlorination of the aromatic ring; -1.207
- CP(C)C1CCc2cc[nH]c21 + chlorine (ClCl) -> CP(CCl)C1CCc2cc[nH]c21 + hydrogen chloride (Cl): chlorination of a saturated carbon; -1.257
- CP(C)C1CCc2cc[nH]c21 + chlorine (ClCl) -> CP(C)C1CCc2cc(Cl)[nH]c21 + hydrogen chloride (Cl): chlorination of the aromatic ring; -1.197
- CP(C)C1CCc2cc[nH]c21 + chlorine (ClCl) -> CP(C)C1CC(Cl)c2cc[nH]c21 + hydrogen chloride (Cl): chlorination of a saturated carbon; -1.380
- CP(C)C1CNCC1CC(N)=O + methane (C) -> CCC1CNCC1P(C)C + formamide (NC=O): exchange of groups with methane; 0.458
- CP(C)C1CNCC1CC(N)=O + water (O) -> CP(C)C1CNCC1CC(=O)O + ammonia (N): hydrolysis of the C(=O)-N bond; 0.073
- CP(C)C1CNCC1CC(N)=O + chlorine (ClCl) -> CP(C)C1(Cl)CNCC1CC(N)=O + hydrogen chloride (Cl): chlorination of a saturated carbon; -1.302
- CP(C)C1CNCC1CC(N)=O + methane (C) -> acetamide (CC(N)=O) + CC1CNCC1P(C)C: exchange of groups with methane; 0.205
- CP(C)C1CNCOC1NN + chlorine (ClCl) -> CP(C)C1CNCOC1(Cl)NN + hydrogen chloride (Cl): chlorination of a saturated carbon; -1.426
- CP(C)C1CNCOC1NN + chlorine (ClCl) -> CP(C)C1C(Cl)NCOC1NN + hydrogen chloride (Cl): chlorination of a saturated carbon; -1.261
- CP(C)C1COCC1[N+](=O)[O-] + 3 hydrogen ([H][H]) -> CP(C)C1COCC1N + 2 water (O): reduction of the nitro group with hydrogen; -4.514
- CP(C)C1COCC1[N+](=O)[O-] + chlorine (ClCl) -> CP(CCl)C1COCC1[N+](=O)[O-] + hydrogen chloride (Cl): chlorination of a saturated carbon; -1.151
- CP(C)C1COCC1[N+](=O)[O-] + chlorine (ClCl) -> CP(C)C1COC(Cl)C1[N+](=O)[O-] + hydrogen chloride (Cl): chlorination of a saturated carbon; -1.394
- CP(C)C1COc2cc3ccccc3cc21 + chlorine (ClCl) -> CP(C)C1c2cc3ccccc3cc2OC1Cl + hydrogen chloride (Cl): chlorination of a saturated carbon; -1.416
- CP(C)C1COc2cc3ccccc3cc21 + chlorine (ClCl) -> CP(C)C1COc2cc3cccc(Cl)c3cc21 + hydrogen chloride (Cl): chlorination of the aromatic ring; -1.292
- CP(C)C1COc2cc3ccccc3cc21 + chlorine (ClCl) -> CP(C)C1COc2cc3ccccc3c(Cl)c21 + hydrogen chloride (Cl): chlorination of the aromatic ring; -1.256
- CP(C)C1COc2cc3ccccc3cc21 + nitric acid (O[N+](=O)[O-]) -> CP(C)C1COc2cc3ccc([N+](=O)[O-])cc3cc21 + water (O): nitration of the aromatic ring with nitric acid; -1.371
- CP(C)C1CSCCC2NCCCC21 + hydrogen peroxide (OO) -> CP(C)C1CS(=O)CCC2NCCCC21 + water (O): oxidation of the sulfur atom with hydrogen peroxide; -2.254
- CP(C)C1CSCCC2NCCCC21 + chlorine (ClCl) -> CP(C)C1CSCCC2NCC(Cl)CC21 + hydrogen chloride (Cl): chlorination of a saturated carbon; -1.480
- CP(C)C1CSCCC2NCCCC21 + chlorine (ClCl) -> CP(C)C1CSCC(Cl)C2NCCCC21 + hydrogen chloride (Cl): chlorination of a saturated carbon; -1.342